Computed bond dissociation enthalpies (isolated molecules, 298.15 K, some bonds left out, ±0.5 kcal/mol)

**NC1COC(Cl)C1**

bond: radicals formed; bond dissociation enthalpy (kcal/mol)
C-N: [NH2] + ClC1C[CH]CO1; 85.1
C-Cl: NC1C[CH]OC1 + [Cl]; 83.4
N-H: [NH]C1COC(Cl)C1 + [H]; 101.5
C-H: N[C]1COC(Cl)C1 + [H]; 92.6
C-H: NC1[CH]OC(Cl)C1 + [H]; 95.7
C-H: NC1CO[C](Cl)C1 + [H]; 96.3
C-H: NC1[CH]C(Cl)OC1 + [H]; 98.0

**CC(=O)OC1CCCC(S(C)(=O)=O)N1**

C-C: [CH3] + CS(=O)(=O)C1CCCC(O[C]=O)N1; 93.5
C-O: C[C]=O + CS(=O)(=O)C1CCCC([O])N1; 100.5
C-O: CC([O])=O + CS(=O)(=O)C1CCC[CH]N1; 87.9
C-S: CC(=O)OC1CCC[CH]N1 + C[S](=O)=O; 65.2
C-S: CC(=O)OC1CCCC([S](=O)=O)N1 + [CH3]; 72.4
C-H: [CH2]C(=O)OC1CCCC(S(C)(=O)=O)N1 + [H]; 101.5
C-H: CC(=O)O[C]1CCCC(S(C)(=O)=O)N1 + [H]; 97.3
C-H: CC(=O)OC1[CH]CCC(S(C)(=O)=O)N1 + [H]; 100.8
C-H: CC(=O)OC1C[CH]CC(S(C)(=O)=O)N1 + [H]; 99.9
C-H: CC(=O)OC1CCC[C](S(C)(=O)=O)N1 + [H]; 89.4
C-H: [CH2]S(=O)(=O)C1CCCC(OC(C)=O)N1 + [H]; 104.3
N-H: CC(=O)OC1CCCC(S(C)(=O)=O)[N]1 + [H]; 98.6

**CCCC(=O)OCN(C)C**

C-C: [CH3] + [CH2]CC(=O)OCN(C)C; 89.9
C-C: [CH2]C + [CH2]C(=O)OCN(C)C; 85.8
C-C: [CH2]CC + CN(C)CO[C]=O; 91.9
C-O: CCC[C]=O + CN(C)C[O]; 100.0
C-O: CCCC([O])=O + [CH2]N(C)C; 85.5
C-N: [CH2]OC(=O)CCC + C[N]C; 83.7
C-N: CCCC(=O)OC[N]C + [CH3]; 81.8
C-H: [CH2]CCC(=O)OCN(C)C + [H]; 101.8
C-H: C[CH]CC(=O)OCN(C)C + [H]; 99.7
C-H: CC[CH]C(=O)OCN(C)C + [H]; 94.8
C-H: CCCC(=O)O[CH]N(C)C + [H]; 96.3
C-H: [CH2]N(C)COC(=O)CCC + [H]; 94.5

**NCC(CO)B(O)O**

C-N: [NH2] + [CH2]C(CO)B(O)O; 87.5
C-C: [CH2]N + OC[CH]B(O)O; 77.5
C-C: NC[CH]B(O)O + [CH2]O; 80.4
C-O: [CH2]C(CN)B(O)O + [OH]; 94.1
C-B: NC[CH]CO + O[B]O; 104.7
B-O: NCC([B]O)CO + [OH]; 149.9
N-H: [NH]CC(CO)B(O)O + [H]; 100.5
C-H: N[CH]C(CO)B(O)O + [H]; 92.7
C-H: NC[C](CO)B(O)O + [H]; 92.4
C-H: NCC([CH]O)B(O)O + [H]; 96.2
O-H: NCC(C[O])B(O)O + [H]; 104.0
O-H: NCC(CO)B([O])O + [H]; 114.9

**N#CC(CCl)C(=O)NC[N+](=O)[O-]**

C-C: [C]#N + O=C([CH]CCl)NC[N+](=O)[O-]; 111.2
C-C: N#C[CH]C(=O)NC[N+](=O)[O-] + [CH2]Cl; 77.3
C-Cl: [CH2]C(C#N)C(=O)NC[N+](=O)[O-] + [Cl]; 84.1
C-C: N#C[CH]CCl + O=[C]NC[N+](=O)[O-]; 80.7
C-N: N#CC([C]=O)CCl + [NH]C[N+](=O)[O-]; 100.0
C-N: N#CC(CCl)C([NH])=O + [CH2][N+](=O)[O-]; 99.4
C-H: N#C[C](CCl)C(=O)NC[N+](=O)[O-] + [H]; 88.7
C-H: N#CC([CH]Cl)C(=O)NC[N+](=O)[O-] + [H]; 99.8
N-H: N#CC(CCl)C(=O)[N]C[N+](=O)[O-] + [H]; 113.3
C-H: N#CC(CCl)C(=O)N[CH][N+](=O)[O-] + [H]; 92.1
C-N: [CH2]NC(=O)C(C#N)CCl + O=[N+][O-]; 53.9

**OC1CCC1**

C-O: [OH] + [CH]1CCC1; 97.7
O-H: [O]C1CCC1 + [H]; 103.7
C-H: O[C]1CCC1 + [H]; 95.8
C-H: OC1[CH]CC1 + [H]; 100.7
C-H: OC1C[CH]C1 + [H]; 100.7

**CC#CCC(=O)C(=O)COC**

C-C: [CH3] + [C]#CCC(=O)C(=O)COC; 126.4
C-C: [C]#CC + [CH2]C(=O)C(=O)COC; 115.4
C-C: [CH2]C#CC + COCC(=O)[C]=O; 69.2
C-C: CC#CC[C]=O + COC[C]=O; 72.4
C-C: CC#CCC(=O)[C]=O + [CH2]OC; 76.5
C-O: [CH2]C(=O)C(=O)CC#CC + C[O]; 75.4
C-O: CC#CCC(=O)C(=O)C[O] + [CH3]; 85.4
C-H: [CH2]C#CCC(=O)C(=O)COC + [H]; 91.5
C-H: CC#C[CH]C(=O)C(=O)COC + [H]; 81.7
C-H: CC#CCC(=O)C(=O)[CH]OC + [H]; 80.2
C-H: [CH2]OCC(=O)C(=O)CC#CC + [H]; 97.1

**CPC1CCC1**

C-P: [CH3] + [PH]C1CCC1; 72.6
C-P: C[PH] + [CH]1CCC1; 71.7
C-H: [CH2]PC1CCC1 + [H]; 97.1
P-H: C[P]C1CCC1 + [H]; 79.9
C-H: CP[C]1CCC1 + [H]; 94.7
C-H: CPC1[CH]CC1 + [H]; 98.3
C-H: CPC1C[CH]C1 + [H]; 99.8